## Tautomers (calculated, gas phase, 298.15 K, ±0.4 kcal/mol)

tautomer A,tautomer B,ΔH (A to B) (kcal/mol),ΔG (A to B) (kcal/mol)
CC(=O)NC=CCN,C=C(O)N=CCCN,24.0,24.7
CC(=O)NC=CCN,C=C(O)NC=CCN,24.9,25.4
CC(=O)NC=CCN,CC(=O)N=CCCN,7.7,7.8
CC(=O)NC=CCN,CC(O)=NC=CCN,14.5,14.1
CC(=O)NC=CS,CC(O)=NCC=S,19.2,19.7
CC(=O)NC=CS,CC(O)=NC=CS,11.4,11.9
CC(=O)NC=CS,C=C(O)NCC=S,31.1,32.0
CC(=O)NC=CS,CC(=O)NCC=S,4.5,4.8
CC(=O)OC=CC1CC1,C=C(O)OC=CC1CC1,27.0,27.6